Electron affinities of radicals, calculated (gas phase, 298.15 K, machine-learned potential, ±0.02 eV)

radical	anion	electron affinity (eV)
[CH2]C(=O)OC1=CC(=O)C=CC1=O	[CH2-]C(=O)OC1=CC(=O)C=CC1=O	2.517